Bond dissociation enthalpy by substituent (calculated, isolated molecules, 298.15 K, from a machine-learned potential, ±2 kJ/mol)

| substituent | molecule | product | bond dissociation enthalpy (kJ/mol) |
| --- | --- | --- | --- |
| bromo | FCC#CCBr | F[CH]C#CCBr + [H] | 368.0 |
| chloro | FCC#CCCl | F[CH]C#CCCl + [H] | 369.2 |
| phenyl | FCC#CCc1ccccc1 | F[CH]C#CCc1ccccc1 + [H] | 369.9 |
| amino | NCC#CCF | NCC#C[CH]F + [H] | 370.0 |
| mercapto | FCC#CCS | F[CH]C#CCS + [H] | 370.3 |
| methylthio | CSCC#CCF | CSCC#C[CH]F + [H] | 370.4 |
| tert-butyl | CC(C)(C)CC#CCF | CC(C)(C)CC#C[CH]F + [H] | 370.7 |
| cyclopropyl | FCC#CCC1CC1 | F[CH]C#CCC1CC1 + [H] | 370.8 |
| ethyl | CCCC#CCF | CCCC#C[CH]F + [H] | 371.1 |
| isopropyl | CC(C)CC#CCF | CC(C)CC#C[CH]F + [H] | 371.3 |
| vinyl | C=CCC#CCF | C=CCC#C[CH]F + [H] | 371.4 |
| benzyl | FCC#CCCc1ccccc1 | F[CH]C#CCCc1ccccc1 + [H] | 371.5 |
| hydroxy | OCC#CCF | OCC#C[CH]F + [H] | 371.5 |
| H | CC#CCF | CC#C[CH]F + [H] | 371.7 |
| nitro | O=[N+]([O-])CC#CCF | O=[N+]([O-])CC#C[CH]F + [H] | 371.9 |
| dimethylamino | CN(C)CC#CCF | CN(C)CC#C[CH]F + [H] | 372.1 |
| formyl | O=CCC#CCF | O=CCC#C[CH]F + [H] | 372.6 |
| ethynyl | C#CCC#CCF | C#CCC#C[CH]F + [H] | 372.8 |
| carbamoyl | NC(=O)CC#CCF | NC(=O)CC#C[CH]F + [H] | 373.2 |
| methoxycarbonyl | COC(=O)CC#CCF | COC(=O)CC#C[CH]F + [H] | 373.3 |

| substituent | molecule | product | bond dissociation enthalpy (kJ/mol) |
| --- | --- | --- | --- |
| tert-butyl | CC(C)(C)c1cnccc1C#N | CC(C)(C)c1cnc[c]c1C#N + [H] | 478.5 |
| amino | N#Cc1ccncc1N | N#Cc1[c]cncc1N + [H] | 478.9 |
| methylthio | CSc1cnccc1C#N | CSc1cnc[c]c1C#N + [H] | 479.0 |
| hydroxy | N#Cc1ccncc1O | N#Cc1[c]cncc1O + [H] | 479.2 |
| ethyl | CCc1cnccc1C#N | CCc1cnc[c]c1C#N + [H] | 479.7 |
| aminomethyl | N#Cc1ccncc1CN | N#Cc1[c]cncc1CN + [H] | 479.9 |
| methyl | Cc1cnccc1C#N | Cc1cnc[c]c1C#N + [H] | 479.9 |
| phenyl | N#Cc1ccncc1-c1ccccc1 | N#Cc1[c]cncc1-c1ccccc1 + [H] | 480.0 |
| vinyl | C=Cc1cnccc1C#N | C=Cc1cnc[c]c1C#N + [H] | 480.5 |
| bromo | N#Cc1ccncc1Br | N#Cc1[c]cncc1Br + [H] | 480.5 |
| acetoxy | CC(=O)Oc1cnccc1C#N | CC(=O)Oc1cnc[c]c1C#N + [H] | 480.6 |
| carbamoyl | N#Cc1ccncc1C(N)=O | N#Cc1[c]cncc1C(N)=O + [H] | 480.7 |
| chloro | N#Cc1ccncc1Cl | N#Cc1[c]cncc1Cl + [H] | 480.8 |
| fluoro | N#Cc1ccncc1F | N#Cc1[c]cncc1F + [H] | 481.1 |
| H | N#Cc1ccncc1 | N#Cc1[c]cncc1 + [H] | 481.4 |
| formyl | N#Cc1ccncc1C=O | N#Cc1[c]cncc1C=O + [H] | 482.5 |
| carboxy | N#Cc1ccncc1C(=O)O | N#Cc1[c]cncc1C(=O)O + [H] | 482.8 |
| methylsulfonyl | CS(=O)(=O)c1cnccc1C#N | CS(=O)(=O)c1cnc[c]c1C#N + [H] | 482.8 |
| trifluoromethyl | N#Cc1ccncc1C(F)(F)F | N#Cc1[c]cncc1C(F)(F)F + [H] | 483.6 |
| cyano | N#Cc1ccncc1C#N | N#Cc1[c]cncc1C#N + [H] | 483.9 |

| substituent | molecule | product | bond dissociation enthalpy (kJ/mol) |
| --- | --- | --- | --- |
| carbamoyl | NC(=O)c1cnc(Cl)nc1 | NC(=O)c1[c]nc(Cl)nc1 + [H] | 439.6 |
| acetamido | CC(=O)Nc1cnc(Cl)nc1 | CC(=O)Nc1[c]nc(Cl)nc1 + [H] | 444.0 |
| cyclopropyl | Clc1ncc(C2CC2)cn1 | Clc1n[c]c(C2CC2)cn1 + [H] | 444.1 |
| isopropyl | CC(C)c1cnc(Cl)nc1 | CC(C)c1[c]nc(Cl)nc1 + [H] | 444.8 |
| vinyl | C=Cc1cnc(Cl)nc1 | C=Cc1[c]nc(Cl)nc1 + [H] | 444.9 |
| methylthio | CSc1cnc(Cl)nc1 | CSc1[c]nc(Cl)nc1 + [H] | 446.0 |
| hydroxymethyl | OCc1cnc(Cl)nc1 | OCc1[c]nc(Cl)nc1 + [H] | 446.9 |
| mercapto | Sc1cnc(Cl)nc1 | Sc1[c]nc(Cl)nc1 + [H] | 448.5 |
| aminomethyl | NCc1cnc(Cl)nc1 | NCc1[c]nc(Cl)nc1 + [H] | 448.8 |
| H | Clc1ncccn1 | Clc1n[c]ccn1 + [H] | 449.8 |
| acetoxy | CC(=O)Oc1cnc(Cl)nc1 | CC(=O)Oc1[c]nc(Cl)nc1 + [H] | 452.3 |
| trifluoromethyl | FC(F)(F)c1cnc(Cl)nc1 | FC(F)(F)c1[c]nc(Cl)nc1 + [H] | 453.3 |
| ethynyl | C#Cc1cnc(Cl)nc1 | C#Cc1[c]nc(Cl)nc1 + [H] | 454.0 |
| methoxycarbonyl | COC(=O)c1cnc(Cl)nc1 | COC(=O)c1[c]nc(Cl)nc1 + [H] | 454.2 |
| carboxy | O=C(O)c1cnc(Cl)nc1 | O=C(O)c1[c]nc(Cl)nc1 + [H] | 454.7 |
| methylsulfonyl | CS(=O)(=O)c1cnc(Cl)nc1 | CS(=O)(=O)c1[c]nc(Cl)nc1 + [H] | 454.9 |
| chloro | Clc1cnc(Cl)nc1 | Clc1[c]nc(Cl)nc1 + [H] | 455.1 |
| cyano | N#Cc1cnc(Cl)nc1 | N#Cc1[c]nc(Cl)nc1 + [H] | 455.7 |
| formyl | O=Cc1cnc(Cl)nc1 | O=Cc1[c]nc(Cl)nc1 + [H] | 457.6 |
| nitro | O=[N+]([O-])c1cnc(Cl)nc1 | O=[N+]([O-])c1[c]nc(Cl)nc1 + [H] | 459.8 |